Computed geometry and vibrations (gas phase, Å, at the energy minimum)

C#CCC(=O)/C=C\[C@@H](O)C=O, C8H8O3

19
C#CCC(=O)/C=C\[C@@H](O)C=O C8H8O3
O 1.5709 0.4863 0.3901
H -1.3718 0.5520 -1.0752
C -1.1268 -0.5103 0.7135
H 0.3372 -0.2098 2.2434
O -1.2357 -1.3567 2.9339
H 1.9397 2.2609 -1.2905
C 0.0298 1.4227 -3.7487
C 0.4174 1.7113 -2.6453
C -0.3536 -0.9901 1.9098
H 0.3316 2.8835 -0.9120
H -0.3067 1.1802 -4.7260
H 1.2318 -2.0155 0.7072
H -1.0347 -2.2809 3.1379
O 0.3678 -3.2467 2.0597
C -0.6918 0.2775 -0.2808
C 0.6630 0.8620 -0.3258
C 0.5027 -2.1809 1.5089
H -2.1502 -0.8646 0.6955
C 0.8795 2.0190 -1.2956

Vibrational wavenumbers, cm⁻¹: 24, 48, 85, 118, 138, 152, 212, 303, 317, 325, 357, 408, 460, 479, 503, 633, 653, 666, 700, 765, 776, 828, 876, 951, 982, 998, 1026, 1076, 1152, 1155, 1235, 1240, 1257, 1308, 1316, 1375, 1418, 1440, 1462, 1659, 1742, 1767, 2180, 3032, 3042, 3043, 3122, 3174, 3197, 3462, 3708
Zero-point energy: 373 kJ/mol
Entropy at 298.15 K (vibrations below 60 cm^-1 counted as 60): 444.2 J/(mol K)
Rotational constants (GHz): 2.561, 0.497, 0.488

O[C@@H](CBr)CC(F)(F)F, C4H6BrF3O

15
O[C@@H](CBr)CC(F)(F)F C4H6BrF3O
C 0.0366 -0.8160 -1.2845
F 0.5247 2.7694 1.1966
O -1.3750 -1.4200 0.5863
F 1.0661 1.9055 -0.6975
H 0.9470 -0.3135 -1.5886
F 1.8514 1.0726 1.1269
H -0.7199 0.6606 1.7302
C 0.7559 1.6097 0.5750
H -1.2567 1.1497 0.1255
Br 0.2507 -2.6773 -1.8125
H -0.8156 -0.4379 -1.8415
C -0.1997 -0.7321 0.2109
C -0.4354 0.6984 0.6805
H 0.6697 -1.1455 0.7294
H -1.3000 -2.3235 0.2630

Vibrational wavenumbers, cm⁻¹: 23, 75, 99, 165, 186, 247, 345, 369, 395, 446, 472, 545, 568, 675, 695, 844, 869, 892, 1010, 1066, 1087, 1140, 1197, 1223, 1263, 1276, 1290, 1315, 1391, 1418, 1441, 1476, 1484, 3039, 3084, 3108, 3142, 3190, 3793
Zero-point energy: 277 kJ/mol
Entropy at 298.15 K (vibrations below 60 cm^-1 counted as 60): 413.3 J/(mol K)
Rotational constants (GHz): 2.495, 0.452, 0.417

Cc1ccc(/C=C/N(C)CC#N)cc1, C12H14N2

28
Cc1ccc(/C=C/N(C)CC#N)cc1 C12H14N2
C -1.0150 0.3029 3.3325
H 0.8199 -0.6403 3.9184
H -1.7482 1.2345 0.1493
H 2.2800 0.9499 -2.6081
C -1.7219 0.8150 2.2450
H -0.0517 -0.3532 -5.0214
C 0.2492 -0.2339 3.0931
H -1.2657 1.2834 5.2276
H 1.7638 -0.6955 1.6502
N 0.4115 0.1710 -3.0568
H -2.7000 1.2507 2.4058
H 2.0641 0.4114 -4.2740
H -2.6671 0.3556 4.7070
C -0.3036 -0.6636 -4.0088
C 0.7853 -0.2618 1.8128
C -1.1878 0.7946 0.9634
C -1.5787 0.3679 4.7236
C 1.8388 0.1762 -3.2348
C -0.0652 0.1327 -1.7487
H 1.7413 0.0871 -0.6594
H -0.0646 -1.7258 -3.8918
H -1.3724 -0.5289 -3.8625
H -1.1468 0.1053 -1.6979
C 2.4842 -1.1181 -2.9134
C 0.6618 0.1632 -0.6202
H -1.2363 -0.4724 5.3251
N 2.9520 -2.1485 -2.6757
C 0.0729 0.2408 0.7199

Vibrational wavenumbers, cm⁻¹: 20, 37, 48, 60, 106, 125, 158, 187, 229, 239, 295, 317, 343, 362, 413, 416, 449, 472, 527, 568, 613, 652, 722, 782, 807, 845, 852, 860, 893, 910, 957, 964, 982, 1003, 1009, 1038, 1064, 1101, 1133, 1156, 1187, 1203, 1232, 1245, 1281, 1318, 1335, 1346, 1368, 1377, 1400, 1417, 1443, 1464, 1476, 1496, 1496, 1501, 1525, 1555, 1614, 1663, 1699, 2285, 3002, 3037, 3069, 3093, 3103, 3120, 3126, 3138, 3166, 3166, 3170, 3174, 3183, 3187
Zero-point energy: 612 kJ/mol
Entropy at 298.15 K (vibrations below 60 cm^-1 counted as 60): 500.4 J/(mol K)
Rotational constants (GHz): 1.741, 0.288, 0.258

C=C/C=C(\C(N)=O)C(=O)NC(C)=O, C8H10N2O3

23
C=C/C=C(\C(N)=O)C(=O)NC(C)=O C8H10N2O3
H 1.0185 1.2058 -3.5106
H -1.1461 -1.7621 -0.3374
O 1.1011 1.2480 1.9053
C -1.7665 -1.6719 1.7340
C -0.0203 0.8605 1.6121
H -0.9864 1.9696 3.0008
C -2.5601 -2.7490 1.6555
H -3.0748 -3.1320 2.5239
C -0.2739 -0.0820 0.4793
N -1.1181 1.2652 2.2967
C 2.3585 1.3395 -1.8475
N 1.5212 0.9367 -0.7977
C 2.0283 0.9050 -3.2426
H -2.0379 1.1021 1.9336
C -1.0630 -1.1713 0.5686
H -1.6278 -1.1735 2.6833
O 3.3130 2.0306 -1.5759
H -2.7053 -3.2666 0.7169
H 2.7578 1.3566 -3.9061
H 2.0564 -0.1794 -3.3172
H 1.8106 1.2550 0.1227
O -0.0017 -0.4118 -1.8519
C 0.4165 0.1251 -0.8457

Vibrational wavenumbers, cm⁻¹: 37, 50, 68, 104, 120, 128, 175, 200, 222, 255, 278, 295, 353, 364, 396, 424, 474, 544, 572, 586, 640, 667, 710, 748, 817, 830, 851, 858, 954, 976, 984, 1035, 1037, 1066, 1083, 1110, 1217, 1226, 1295, 1308, 1328, 1416, 1424, 1460, 1460, 1481, 1545, 1622, 1628, 1674, 1727, 1759, 1785, 3069, 3146, 3152, 3160, 3178, 3194, 3250, 3473, 3594, 3735
Zero-point energy: 468 kJ/mol
Entropy at 298.15 K (vibrations below 60 cm^-1 counted as 60): 486.0 J/(mol K)
Rotational constants (GHz): 1.408, 0.456, 0.361